Proton affinities, computed (gas phase, 298.15 K, ±0.02 eV):

COc1ccc2c(C3CC3)c[nH]c2c1

{"ion_formed": "C[OH+]c1ccc2c(C3CC3)c[nH]c2c1", "atom": "O", "proton_affinity_ev": 8.463}

CC(C)(C)c1ccc(C=O)cc1

{"ion_formed": "CC(C)(C)c1ccc(C=[OH+])cc1", "atom": "O", "proton_affinity_ev": 8.911}

NCc1cccc(C(=O)CBr)c1

{"ion_formed": "[NH3+]Cc1cccc(C(=O)CBr)c1", "atom": "N", "proton_affinity_ev": 9.452}
{"ion_formed": "NCc1cccc(C(=[OH+])CBr)c1", "atom": "O", "proton_affinity_ev": 9.037}

C=C(C=CCc1ccccc1)OC

{"ion_formed": "C=C(C=CCc1ccccc1)[OH+]C", "atom": "O", "proton_affinity_ev": 8.535}

CC(=O)c1ccc(C(N)=O)nn1

{"ion_formed": "CC(=O)c1ccc(C(N)=O)n[nH+]1", "atom": "N", "proton_affinity_ev": 9.249}
{"ion_formed": "CC(=O)c1ccc(C(N)=O)[nH+]n1", "atom": "N", "proton_affinity_ev": 9.195}
{"ion_formed": "CC(=O)c1ccc(C(N)=[OH+])nn1", "atom": "O", "proton_affinity_ev": 8.880}
{"ion_formed": "CC(=[OH+])c1ccc(C(N)=O)nn1", "atom": "O", "proton_affinity_ev": 8.606}

C#CCNC(C(=O)O)C(C)C

{"ion_formed": "C#CC[NH2+]C(C(=O)O)C(C)C", "atom": "N", "proton_affinity_ev": 9.717}